Calculated forces (kJ/mol/Å, ±0.9) and positions (Å), distorted molecules. Atoms in the order of the SMILES, hydrogens last

**COOCO**

Energy above the relaxed shape: 19.9 kJ/mol

atom Fx Fy Fz x y z
C1 3.1 1.6 -1.2 1.154 1.198 0.553
O2 1.3 -5.2 0.2 0.542 -0.046 0.827
O3 -7.1 -0.4 -5.8 0.527 -0.745 -0.453
C4 -37.1 72.8 56.3 -0.781 -1.235 -0.569
O5 112.9 -292.1 -476.3 -1.738 -0.201 -0.726
H6 -1.4 0.2 0.8 2.159 1.054 0.159
H7 -0.4 -0.6 -0.5 1.205 1.700 1.517
H8 -0.3 -0.3 -0.3 0.558 1.779 -0.149
H9 -19.6 20.1 -7.0 -0.749 -1.865 -1.454
H10 3.3 -6.4 -4.4 -1.020 -1.819 0.322
H11 -54.8 210.3 438.4 -1.868 0.215 0.042

**C=C[C@@H](C#N)N/C=C/CF**

Energy above the relaxed shape: 35.1 kJ/mol

atom Fx Fy Fz x y z
C1 -3.5 -59.4 42.2 0.378 2.874 -2.176
C2 -37.5 260.0 -157.2 -0.398 1.840 -1.776
C3 19.4 -66.0 184.4 0.084 0.570 -1.255
C4 -147.2 6.7 -23.6 1.575 0.497 -1.155
N5 93.2 -5.2 11.1 2.716 0.444 -1.043
N6 44.4 -70.0 -81.9 -0.564 0.342 0.069
C7 -28.3 48.2 133.6 -0.412 -0.955 0.599
C8 14.7 -281.2 -382.0 -0.336 -1.201 1.945
C9 -143.7 173.4 143.3 -0.280 -2.635 2.401
F10 88.2 -8.9 -43.9 -1.523 -2.906 3.087
H11 13.8 -60.1 27.5 -0.034 3.802 -2.595
H12 -37.0 18.4 -15.0 1.464 2.796 -2.058
H13 51.7 -41.3 30.3 -1.483 1.958 -1.926
H14 2.1 -37.6 -32.1 -0.263 -0.236 -1.880
H15 9.7 -11.1 -2.0 -0.389 1.096 0.720
H16 17.8 32.2 45.5 -0.486 -1.754 -0.153
H17 9.7 183.4 186.9 -0.325 -0.425 2.601
H18 12.4 -59.5 -79.1 -0.209 -3.327 1.606
H19 20.1 -22.2 12.1 0.492 -2.776 3.142